# Bond dissociation enthalpies (computed, isolated molecules, 298.15 K, some bonds left out, ±0.5 kcal/mol)

## CC(=O)N=CC1CCC1

| bond | radicals formed | bond dissociation enthalpy (kcal/mol) |
| --- | --- | --- |
| C-C | methyl radical, [CH3] + O=[C]N=CC1CCC1 | 73.3 |
| C-N | acetyl radical, C[C]=O + [N]=CC1CCC1 | 76.5 |
| C-C | [CH]=NC(C)=O + [CH]1CCC1 | 93.2 |
| C-H | [CH2]C(=O)N=CC1CCC1 + hydrogen atom, [H] | 96.9 |
| C-H | CC(=O)N=[C]C1CCC1 + hydrogen atom, [H] | 97.3 |
| C-H | CC(=O)N=C[C]1CCC1 + hydrogen atom, [H] | 85.8 |
| C-H | CC(=O)N=CC1[CH]CC1 + hydrogen atom, [H] | 100.7 |
| C-H | CC(=O)N=CC1C[CH]C1 + hydrogen atom, [H] | 100.2 |

## OCCC1=CCC1

| bond | radicals formed | bond dissociation enthalpy (kcal/mol) |
| --- | --- | --- |
| C-O | hydroxyl radical, [OH] + [CH2]CC1=CCC1 | 95.6 |
| C-C | [CH2]O + [CH2]C1=CCC1 | 72.6 |
| C-C | [CH2]CO + [C]1=CCC1 | 104.9 |
| O-H | [O]CCC1=CCC1 + hydrogen atom, [H] | 106.1 |
| C-H | O[CH]CC1=CCC1 + hydrogen atom, [H] | 94.9 |
| C-H | OC[CH]C1=CCC1 + hydrogen atom, [H] | 86.9 |
| C-H | OCCC1=[C]CC1 + hydrogen atom, [H] | 111.6 |
| C-H | OCCC1=C[CH]C1 + hydrogen atom, [H] | 91.5 |
| C-H | OCCC1=CC[CH]1 + hydrogen atom, [H] | 91.6 |

## NCOC(=O)C(N)S

| bond | radicals formed | bond dissociation enthalpy (kcal/mol) |
| --- | --- | --- |
| C-N | amino radical, [NH2] + [CH2]OC(=O)C(N)S | 92.2 |
| C-O | NC[O] + NC(S)[C]=O | 100.6 |
| C-C | NCO[C]=O + N[CH]S | 81.9 |
| C-N | NCOC(=O)[CH]S + amino radical, [NH2] | 72.7 |
| C-S | N[CH]C(=O)OCN + sulfanyl radical, [SH] | 54.6 |
| N-H | [NH]COC(=O)C(N)S + hydrogen atom, [H] | 103.8 |
| C-H | N[CH]OC(=O)C(N)S + hydrogen atom, [H] | 98.6 |
| C-H | NCOC(=O)[C](N)S + hydrogen atom, [H] | 79.7 |
| N-H | [NH]C(S)C(=O)OCN + hydrogen atom, [H] | 101.4 |
| S-H | NCOC(=O)C(N)[S] + hydrogen atom, [H] | 88.4 |

## C#Cn1ncnc1C

| bond | radicals formed | bond dissociation enthalpy (kcal/mol) |
| --- | --- | --- |
| C-N | [C]#C + CC1=NC=N[N]1 | 118.2 |
| C-C | C#Cn1[c]ncn1 + methyl radical, [CH3] | 114.6 |
| C-H | [C]#Cn1ncnc1C + hydrogen atom, [H] | 127.3 |
| C-H | C#Cn1n[c]nc1C + hydrogen atom, [H] | 118.5 |
| C-H | C#Cn1ncnc1[CH2] + hydrogen atom, [H] | 92.1 |

## CS(=O)CS(N)(=O)=O

| bond | radicals formed | bond dissociation enthalpy (kcal/mol) |
| --- | --- | --- |
| C-S | methyl radical, [CH3] + NS(=O)(=O)C[S]=O | 57.0 |
| C-S | C[S]=O + [CH2]S(N)(=O)=O | 56.0 |
| C-S | [CH2]S(C)=O + N[S](=O)=O | 74.2 |
| N-S | CS(=O)C[S](=O)=O + amino radical, [NH2] | 81.9 |
| C-H | [CH2]S(=O)CS(N)(=O)=O + hydrogen atom, [H] | 102.6 |
| C-H | CS(=O)[CH]S(N)(=O)=O + hydrogen atom, [H] | 100.5 |
| N-H | CS(=O)CS([NH])(=O)=O + hydrogen atom, [H] | 108.5 |

## COCC=COCC=O

| bond | radicals formed | bond dissociation enthalpy (kcal/mol) |
| --- | --- | --- |
| C-O | methyl radical, [CH3] + [O]CC=COCC=O | 84.2 |
| C-O | methoxy radical, C[O] + [CH2]C=COCC=O | 70.5 |
| C-C | [CH2]OC + [CH]=COCC=O | 98.2 |
| C-O | [CH]=CCOC + [O]CC=O | 100.8 |
| C-O | COCC=C[O] + [CH2]C=O | 54.8 |
| C-C | [CH2]OC=CCOC + formyl radical, [CH]=O | 79.8 |
| C-H | [CH2]OCC=COCC=O + hydrogen atom, [H] | 96.3 |
| C-H | CO[CH]C=COCC=O + hydrogen atom, [H] | 82.2 |
| C-H | COC[C]=COCC=O + hydrogen atom, [H] | 110.8 |
| C-H | COCC=[C]OCC=O + hydrogen atom, [H] | 110.5 |
| C-H | COCC=CO[CH]C=O + hydrogen atom, [H] | 85.1 |
| C-H | COCC=COC[C]=O + hydrogen atom, [H] | 89.4 |